Relaxed molecules, calculated positions (Å). Atoms in no particular order

21
C5H12FO2P
C 0.970 1.373 1.114
H -1.461 1.769 0.578
O 0.637 0.430 0.148
H 0.980 -2.222 -2.844
H -1.797 -1.833 -2.121
H -1.963 2.118 2.279
H -2.234 -1.350 -0.486
H 2.250 -1.957 -1.653
H 1.834 1.058 1.699
H 1.220 -0.600 -2.154
F -0.911 3.531 1.328
H -0.160 -0.943 1.486
P 0.065 -2.122 -0.610
C -1.172 2.190 1.541
C -1.448 -1.298 -1.239
O -0.062 1.564 2.064
C 0.563 -0.894 0.668
H 1.540 -1.189 1.067
C 1.240 -1.668 -1.943
H -1.264 -0.258 -1.502
H 1.173 2.301 0.584

Bonds of each atom but hydrogen, with their lengths:
C1: O3 1.390, H9 1.090, O16 1.416, H21 1.088
O3: C1 1.390, C17 1.424
F11: C14 1.383
P13: C15 1.834, C17 1.841, C19 1.834
C14: H2 1.090, H6 1.084, F11 1.383, O16 1.377
C15: H5 1.089, H7 1.090, P13 1.834, H20 1.088
O16: C1 1.416, C14 1.377
C17: O3 1.424, H12 1.093, P13 1.841, H18 1.096
C19: H4 1.089, H8 1.090, H10 1.089, P13 1.834

SMILES: CP(C)COCOCF

Atoms in the order of the SMILES: C19, P13, C15, C17, O3, C1, O16, C14, F11

31
C13H15NO2
O -4.159 1.592 -4.345
C 1.755 -1.418 2.329
C -0.358 -1.025 1.249
H -0.042 -2.546 2.724
H -0.847 2.630 0.644
C -3.089 1.044 -4.163
H -1.706 0.508 -0.323
C 2.311 -0.370 1.590
C -0.039 3.103 -1.231
O 2.598 -2.048 3.185
H -2.706 1.666 -2.109
C -0.656 0.771 -0.497
H -0.819 -0.123 -3.771
C 0.413 -1.746 2.160
H 3.353 -0.127 1.743
C -0.519 2.262 -0.320
H -2.623 0.452 -4.977
C -2.323 1.086 -2.937
H 0.280 2.755 -2.203
C 2.060 -3.109 3.951
C 0.181 0.019 0.512
H 0.031 4.161 -1.023
H 1.253 -2.759 4.597
N -0.303 0.320 -1.834
C -1.152 0.410 -2.887
H 2.875 -3.482 4.561
H 0.452 -0.337 -1.899
H 1.690 -3.909 3.309
H 1.962 1.165 0.146
H -1.401 -1.287 1.119
C 1.530 0.341 0.699

Bonds of each atom but hydrogen, with their lengths:
O1: C6 1.216
C2: C8 1.398, O10 1.357, C14 1.392
C3: C14 1.394, C21 1.387, H30 1.083
C6: O1 1.216, H17 1.109, C18 1.446
C8: C2 1.398, H15 1.081, C31 1.382
C9: C16 1.330, H19 1.081, H22 1.081
O10: C2 1.357, C20 1.415
C12: H7 1.096, C16 1.508, C21 1.511, N24 1.455
C14: C2 1.392, C3 1.394, H4 1.079
C16: H5 1.083, C9 1.330, C12 1.508
C18: C6 1.446, H11 1.081, C25 1.353
C20: O10 1.415, H23 1.091, H26 1.084, H28 1.090
C21: C3 1.387, C12 1.511, C31 1.399
N24: C12 1.455, C25 1.356, H27 1.003
C25: H13 1.085, C18 1.353, N24 1.356
C31: C8 1.382, C21 1.399, H29 1.082

Double bonds: O1=C6, C9=C16, C18=C25
Aromatic bonds: C2:C8, C2:C14, C3:C14, C3:C21, C8:C31, C21:C31

C12 [C@@H]: H7, N24, C21 clockwise seen from C16
C25=C18 E: N24 and C6 on opposite sides

SMILES: C=C[C@@H](N/C=C/C=O)c1ccc(OC)cc1

Atoms in the order of the SMILES: C9, C16, C12, N24, C25, C18, C6, O1, C21, C31, C8, C2, O10, C20, C14, C3